# Reaction thermochemistry, calculated (isolated molecules, 298.15 K, from a machine-learned potential, ±0.5 kcal/mol)

{"reaction": "CCCc1ccco1 + ClCl = CCCc1cc(Cl)co1 + Cl", "reaction_enthalpy_kcal_per_mol": -26.5, "gibbs_energy_of_reaction_kcal_per_mol": -25.9}
{"reaction": "CCF + ClCl = FCCCl + Cl", "reaction_enthalpy_kcal_per_mol": -26.5, "gibbs_energy_of_reaction_kcal_per_mol": -26.2}
{"reaction": "CCN(C)C + ClCl = CC(Cl)N(C)C + Cl", "reaction_enthalpy_kcal_per_mol": -36.7, "gibbs_energy_of_reaction_kcal_per_mol": -36.2}
{"reaction": "CCNC(C)=O + C = CC + CCNC=O", "reaction_enthalpy_kcal_per_mol": 8.7, "gibbs_energy_of_reaction_kcal_per_mol": 8.5}